# Tautomeric equilibria (calculated, gas phase, 298.15 K, ±0.4 kcal/mol)

| tautomer A | tautomer B | ΔH (A to B) (kcal/mol) | ΔG (A to B) (kcal/mol) |
| --- | --- | --- | --- |
| CC(=O)N=CC(F)F | C=C(O)N=CC(F)F | 13.2 | 14.2 |